# Computed electron affinities of radicals (gas phase, 298.15 K, from a machine-learned potential, ±2 kJ/mol)

radical: anion | electron affinity (kJ/mol)
[NH]c1ccc(C(F)(F)F)cc1: [NH-]c1ccc(C(F)(F)F)cc1 | 218.3
CCOC(=S)[CH]C=O: CCOC(=S)[CH-]C=O | 287.6